**Reaction enthalpies from bond strengths, calculated (gas phase, 298.15 K, bond dissociation enthalpies in kJ/mol, from a machine-learned potential, ±3 kJ/mol)**

COC(=O)C(CCCN)CS(C)(=O)=O + chloromethane, CCl → methane, C + COC(=O)C(CCCN)C(Cl)S(C)(=O)=O: ΔH 5.2 kJ/mol
  broken: H-C in COC(=O)C(CCCN)CS(C)(=O)=O 424.9, C-Cl in chloromethane, CCl 349.7
  formed: H-C in methane, C 438.0, C-Cl in COC(=O)C(CCCN)C(Cl)S(C)(=O)=O 331.4